**Enthalpies of isomers (calculated, isolated molecules, 298.15 K, from a machine-learned potential, ±0.013 eV)**

C7H11P:

isomer: relative enthalpy (eV)
C=CC#CCP(C)C: 0.000
C=CC=C=CP(C)C: 0.039
C#CC/C=C/P(C)C: 0.212
C#C[C@H]1C[C@@H]1P(C)C: 0.417
C#CCC[P@H]C(=C)C: 0.471
C#CCC[P@H]CC=C: 0.558
CC#CC[P@H]C1CC1: 0.607
C#C[P@H]CC1CCC1: 0.627

C9H15NO:

C1C[C@H]2CCO[C@@H]3NC[C@]23C1: 0.000
C1C[C@H]2CCO[C@H]3NC[C@@]23C1: 0.268
C1C[C@H]2CCO[C@H]3NC[C@]23C1: 0.774
C1C[C@H]2CCO[C@@H]3NC[C@@]23C1: 2.226